Distorted molecules, calculated positions (Å) and forces (kJ/mol/Å, ±0.9). Atoms in the order of the SMILES, hydrogens last

# C=C[C@@H](OC(=O)CB(O)O)C1CC1

Energy above the relaxed shape: 228.4 kJ/mol

atom  x (Å)   y (Å)   z (Å)   Fx (kJ/mol/Å)  Fy (kJ/mol/Å)  Fz (kJ/mol/Å)
C1    1.145   2.740   0.837   551.2          -314.0         -868.7
C2    1.473   1.479   0.246   -278.2         328.3          409.6
C3    0.940   0.161   0.806   445.0          428.1          525.9
O4    0.090   -0.354  0.006   -596.0         -251.5         -356.0
C5    -1.245  0.061   0.144   56.4           -148.8         -214.0
O6    -1.571  0.902   0.915   -34.3          67.8           96.4
C7    -2.202  -0.638  -0.866  230.9          324.4          -127.4
B8    -3.244  0.490   -1.524  41.6           -165.7         -84.9
O9    -3.826  0.240   -2.754  23.7           62.4           92.4
O10   -3.606  1.589   -0.882  95.7           58.9           256.0
C11   2.125   -0.758  0.996   -51.1          70.5           222.3
C12   2.532   -1.597  -0.067  312.1          -173.2         -334.2
C13   1.902   -2.240  1.088   -497.0         106.9          -215.0
H14   0.666   2.853   1.648   -343.9         66.2           558.3
H15   1.577   3.621   0.269   -73.1          -92.1          103.5
H16   1.991   1.416   -0.632  132.9          5.1            -213.8
H17   0.491   0.473   1.827   52.1           -85.0          -128.7
H18   -1.567  -1.111  -1.652  -74.9          -12.4          77.8
H19   -2.796  -1.250  -0.293  -118.4         -189.5         99.6
H20   -3.463  -0.527  -3.172  16.1           -49.5          -27.4
H21   -3.114  1.599   0.018   -105.2         17.2           -193.3
H22   2.920   -0.436  1.650   -16.4          57.9           4.8
H23   1.985   -1.567  -1.017  27.4           -7.1           44.9
H24   3.656   -1.818  -0.188  -184.3         54.1           2.7
H25   2.423   -2.812  1.720   176.7          -184.6         215.4
H26   0.790   -2.527  0.898   211.1          25.6           53.9

# CC[C@@H]1COC(=O)[C@H]1N

Energy above the relaxed shape: 84.1 kJ/mol

atom  x (Å)   y (Å)   z (Å)   Fx (kJ/mol/Å)  Fy (kJ/mol/Å)  Fz (kJ/mol/Å)
C1    0.189   2.350   0.992   -114.5         78.4           185.9
C2    -0.500  1.399   0.102   -21.3          -268.3         -178.2
C3    0.026   -0.112  0.263   231.0          394.7          -125.8
C4    1.535   -0.182  -0.160  -75.0          -61.1          -179.0
O5    1.763   -1.558  -0.597  -193.6         -56.8          9.4
C6    0.490   -2.165  -0.786  132.6          127.2          60.3
O7    0.353   -3.318  -1.006  -1.7           -69.1          -25.3
C8    -0.609  -1.101  -0.604  195.4          58.4           -250.1
N9    -1.840  -1.474  -0.143  -309.7         -389.5         154.9
H10   1.203   2.476   0.774   168.6          -21.9          -28.6
H11   -0.205  3.349   0.876   -36.7          28.2           -1.3
H12   0.080   2.117   2.092   12.1           -1.2           -112.5
H13   -0.401  1.637   -0.995  26.7           2.4            95.7
H14   -1.576  1.330   0.221   -19.3          25.5           46.8
H15   0.011   -0.322  1.287   -46.5          -80.3          155.5
H16   1.768   0.427   -1.060  -39.1          1.6            56.8
H17   2.276   0.022   0.571   32.3           21.4           87.3
H18   -0.766  -0.681  -1.660  41.4           -23.4          118.3
H19   -2.223  -2.214  -0.781  19.6           103.5          52.0
H20   -1.747  -2.067  0.742   -2.5           130.2          -122.1

# C=C(C)CC(=O)/C=C(\O)S(C)(=O)=O

Energy above the relaxed shape: 47.3 kJ/mol

atom  x (Å)   y (Å)   z (Å)   Fx (kJ/mol/Å)  Fy (kJ/mol/Å)  Fz (kJ/mol/Å)
C1    -2.803  0.798   1.572   -245.7         -69.8          -103.5
C2    -1.605  0.695   2.057   226.1          -68.0          66.5
C3    -0.853  1.858   2.628   63.1           32.4           -305.1
C4    -0.844  -0.643  2.051   -77.5          45.0           44.2
C5    0.358   -0.593  1.148   -129.8         -0.4           -68.6
O6    1.489   -0.728  1.587   89.5           -1.2           25.3
C7    0.085   -0.396  -0.278  151.3          -8.9           -71.4
C8    1.185   -0.365  -1.126  -245.7         17.5           106.5
O9    2.430   -0.500  -0.774  85.2           -2.6           27.8
S10   0.914   -0.041  -2.852  215.8          118.6          -28.7
C11   1.772   -1.393  -3.587  280.9          347.6          -80.8
O12   1.630   1.200   -3.148  -102.5         -162.8         26.7
O13   -0.463  -0.197  -3.136  -111.4         12.7           -6.8
H14   -3.392  -0.058  1.190   61.7           49.1           20.1
H15   -3.318  1.736   1.543   -15.3          40.7           8.2
H16   0.101   1.997   2.046   -65.3          -16.8          49.9
H17   -0.574  1.678   3.601   48.6           -23.4          224.1
H18   -1.385  2.792   2.503   -26.9          7.6            25.6
H19   -0.482  -0.864  3.062   -13.3          -11.5          -18.7
H20   -1.557  -1.414  1.705   50.2           17.9           16.2
H21   -0.924  -0.304  -0.668  33.0           4.0            8.8
H22   2.435   -0.597  0.222   -16.7          -3.3           -21.0
H23   1.361   -2.283  -3.345  -134.2         -265.0         70.9
H24   1.727   -1.151  -4.655  -4.5           -32.0          15.0
H25   2.849   -1.294  -3.260  -116.4         -27.7          -31.0

# CP(C)C(=O)/C=C/CO

Energy above the relaxed shape: 119.9 kJ/mol

atom  x (Å)   y (Å)   z (Å)   Fx (kJ/mol/Å)  Fy (kJ/mol/Å)  Fz (kJ/mol/Å)
C1    -0.671  0.796   1.934   64.5           235.0          62.7
P2    0.040   -0.770  1.623   26.2           -171.1         -239.1
C3    1.375   -0.920  2.774   -45.8          139.3          169.6
C4    1.052   -0.267  0.101   467.0          12.3           5.8
O5    2.366   -0.270  0.165   -476.4         -5.4           -3.7
C6    0.453   0.142   -1.195  -68.1          -82.7          12.8
C7    -0.810  -0.265  -1.508  165.3          250.2          -128.6
C8    -1.490  0.125   -2.813  317.5          169.1          157.4
O9    -0.649  0.763   -3.755  298.3          -165.9         -54.4
H10   -1.211  0.746   2.871   -31.2          18.8           5.7
H11   0.109   1.592   2.013   -40.8          -48.4          21.1
H12   -1.290  1.138   1.122   -55.2          -19.4          -16.0
H13   0.846   -1.022  3.760   70.0           16.0           -57.9
H14   1.900   -1.816  2.597   69.8           -88.8          -22.6
H15   2.046   -0.039  2.764   -25.6          -54.7          10.3
H16   1.133   0.659   -1.901  -62.4          -34.7          53.0
H17   -1.418  -0.714  -0.791  -78.0          -94.8          107.4
H18   -1.783  -0.718  -3.229  -193.0         -390.2         -180.6
H19   -2.311  0.751   -2.635  -106.4         95.5           25.7
H20   0.180   0.115   -3.947  -295.7         219.8          71.8

# CO/C(CC1CCC1)=N/COC(F)(F)F

Energy above the relaxed shape: 166.1 kJ/mol

atom  x (Å)   y (Å)   z (Å)   Fx (kJ/mol/Å)  Fy (kJ/mol/Å)  Fz (kJ/mol/Å)
C1    2.717   -2.113  0.898   106.4          418.1          -134.4
O2    1.341   -1.855  0.813   -146.0         31.7           -88.3
C3    0.863   -1.173  -0.304  105.9          -18.0          252.1
C4    -0.630  -0.916  -0.119  87.7           -21.3          77.3
C5    -0.919  0.286   0.837   25.3           -163.2         -172.9
C6    -0.800  0.095   2.332   610.5          -264.6         10.4
C7    -1.967  0.841   2.511   -479.2         372.8          300.9
C8    -2.378  0.575   1.079   -249.3         146.6          -100.1
N9    1.724   -0.699  -1.123  -77.4          -142.0         95.3
C10   1.165   -0.084  -2.252  160.2          -98.7          -256.0
O11   0.733   1.148   -1.894  -182.3         398.1          43.0
C12   0.255   2.012   -2.883  -322.0         -172.6         432.5
F13   1.088   2.248   -3.748  335.3          100.1          -361.1
F14   -0.843  1.468   -3.452  12.8           12.1           -4.7
F15   -0.142  3.168   -2.309  39.2           -93.0          -3.1
H16   2.912   -2.540  1.830   19.5           -93.1          111.5
H17   3.289   -1.069  0.828   -98.6          -196.6         35.5
H18   3.064   -2.612  0.028   29.9           -94.8          -47.9
H19   -1.000  -0.705  -1.084  -76.2          36.8           -103.3
H20   -1.139  -1.828  0.257   42.8           48.8           -10.9
H21   -0.417  1.159   0.502   57.8           70.6           -31.0
H22   0.247   0.381   2.728   -176.0         -21.6          -11.8
H23   -0.915  -0.977  2.544   -8.0           22.0           12.4
H24   -2.682  0.589   3.344   56.5           -24.1          -79.5
H25   -1.847  1.935   2.714   40.8           -67.2          -50.9
H26   -2.985  1.395   0.514   135.0          -127.5         77.5
H27   -2.985  -0.323  1.024   -1.0           -29.3          -5.4
H28   1.995   0.045   -2.970  -32.2          -20.9          -2.6
H29   0.385   -0.663  -2.753  -17.2          -9.2           15.8

# FC(F)(F)Oc1ccncn1

Energy above the relaxed shape: 150.6 kJ/mol

atom  x (Å)   y (Å)   z (Å)   Fx (kJ/mol/Å)  Fy (kJ/mol/Å)  Fz (kJ/mol/Å)
F1    -3.090  1.435   1.122   5.7            -3.2           -0.3
C2    -1.982  0.722   1.235   -12.8          4.8            5.3
F3    -1.265  1.220   2.228   2.6            -2.6           -3.6
F4    -2.314  -0.524  1.529   4.2            1.1            -1.8
O5    -1.346  0.821   0.030   7.6            0.9            -13.7
C6    -0.159  0.173   -0.173  -150.6         100.9          -21.7
C7    0.401   0.316   -1.438  2.9            1.8            -10.1
C8    1.597   -0.343  -1.630  28.8           45.3           -163.7
N9    2.189   -1.073  -0.672  83.4           118.1          -441.2
C10   1.456   -1.007  0.328   508.4          -678.4         958.1
N11   0.386   -0.529  0.792   -336.0         230.0          -64.9
H12   -0.078  0.903   -2.204  -0.4           -0.1           0.7
H13   2.111   -0.292  -2.580  -8.3           8.4            -8.9
H14   2.002   -1.704  1.275   -135.5         172.7          -234.0